Computed bond strengths (gas phase, 298.15 K, ±2 kJ/mol):

CC(C)(C)c1cccc(C(=O)CCl)c1:

bond	radicals formed	bond dissociation enthalpy (kJ/mol)
C-H	CC(C)(C)c1c[c]cc(C(=O)CCl)c1 + hydrogen atom, [H]	471
C-H	CC(C)(C)c1cc[c]c(C(=O)CCl)c1 + hydrogen atom, [H]	470
C-H	CC(C)(C)c1[c]ccc(C(=O)CCl)c1 + hydrogen atom, [H]	467
C-H	CC(C)(C)c1[c]c(C(=O)CCl)ccc1 + hydrogen atom, [H]	462
C-H	[CH2]C(C)(C)c1cccc(C(=O)CCl)c1 + hydrogen atom, [H]	427
C-C	tert-butyl radical, C[C](C)C + O=C(CCl)c1c[c]ccc1	415
C-C	CC(C)(C)c1c[c]ccc1 + O=[C]CCl	409
C-H	CC(C)(C)c1cccc(C(=O)[CH]Cl)c1 + hydrogen atom, [H]	377
C-C	CC(C)(C)c1cccc([C]=O)c1 + [CH2]Cl	333
C-C	methyl radical, [CH3] + C[C](C)c1cccc(C(=O)CCl)c1	319
C-Cl	[CH2]C(=O)c1cccc(C(C)(C)C)c1 + chlorine atom, [Cl]	318

CC(C)(C)c1cccc(C(=O)CF)c1:

bond	radicals formed	bond dissociation enthalpy (kJ/mol)
C-H	CC(C)(C)c1c[c]cc(C(=O)CF)c1 + hydrogen atom, [H]	471
C-H	CC(C)(C)c1cc[c]c(C(=O)CF)c1 + hydrogen atom, [H]	468
C-H	CC(C)(C)c1[c]ccc(C(=O)CF)c1 + hydrogen atom, [H]	466
C-H	CC(C)(C)c1[c]c(C(=O)CF)ccc1 + hydrogen atom, [H]	461
C-F	[CH2]C(=O)c1cccc(C(C)(C)C)c1 + fluorine atom, [F]	431
C-H	[CH2]C(C)(C)c1cccc(C(=O)CF)c1 + hydrogen atom, [H]	429
C-C	tert-butyl radical, C[C](C)C + O=C(CF)c1c[c]ccc1	414
C-C	CC(C)(C)c1c[c]ccc1 + O=[C]CF	409
C-H	CC(C)(C)c1cccc(C(=O)[CH]F)c1 + hydrogen atom, [H]	380
C-C	CC(C)(C)c1cccc([C]=O)c1 + [CH2]F	342
C-C	methyl radical, [CH3] + C[C](C)c1cccc(C(=O)CF)c1	319

CC(C)(C)c1cccc(C(=O)CO)c1:

bond	radicals formed	bond dissociation enthalpy (kJ/mol)
C-H	CC(C)(C)c1c[c]cc(C(=O)CO)c1 + hydrogen atom, [H]	472
C-H	CC(C)(C)c1cc[c]c(C(=O)CO)c1 + hydrogen atom, [H]	470
C-H	CC(C)(C)c1[c]ccc(C(=O)CO)c1 + hydrogen atom, [H]	466
C-H	CC(C)(C)c1[c]c(C(=O)CO)ccc1 + hydrogen atom, [H]	463
O-H	CC(C)(C)c1cccc(C(=O)C[O])c1 + hydrogen atom, [H]	457
C-H	[CH2]C(C)(C)c1cccc(C(=O)CO)c1 + hydrogen atom, [H]	428
C-C	CC(C)(C)c1c[c]ccc1 + O=[C]CO	423
C-C	tert-butyl radical, C[C](C)C + O=C(CO)c1c[c]ccc1	415
C-O	[CH2]C(=O)c1cccc(C(C)(C)C)c1 + hydroxyl radical, [OH]	380
C-C	CC(C)(C)c1cccc([C]=O)c1 + [CH2]O	347
C-H	CC(C)(C)c1cccc(C(=O)[CH]O)c1 + hydrogen atom, [H]	338
C-C	methyl radical, [CH3] + C[C](C)c1cccc(C(=O)CO)c1	318

CC(C)(C)c1cccc(C(=O)CS)c1:

bond	radicals formed	bond dissociation enthalpy (kJ/mol)
C-H	CC(C)(C)c1c[c]cc(C(=O)CS)c1 + hydrogen atom, [H]	471
C-H	CC(C)(C)c1cc[c]c(C(=O)CS)c1 + hydrogen atom, [H]	468
C-H	CC(C)(C)c1[c]ccc(C(=O)CS)c1 + hydrogen atom, [H]	466
C-H	CC(C)(C)c1[c]c(C(=O)CS)ccc1 + hydrogen atom, [H]	460
C-H	[CH2]C(C)(C)c1cccc(C(=O)CS)c1 + hydrogen atom, [H]	427
C-C	tert-butyl radical, C[C](C)C + O=C(CS)c1c[c]ccc1	414
C-C	CC(C)(C)c1c[c]ccc1 + O=[C]CS	410
S-H	CC(C)(C)c1cccc(C(=O)C[S])c1 + hydrogen atom, [H]	366
C-H	CC(C)(C)c1cccc(C(=O)[CH]S)c1 + hydrogen atom, [H]	339
C-C	CC(C)(C)c1cccc([C]=O)c1 + [CH2]S	321
C-C	methyl radical, [CH3] + C[C](C)c1cccc(C(=O)CS)c1	318
C-S	[CH2]C(=O)c1cccc(C(C)(C)C)c1 + sulfanyl radical, [SH]	286